Calculated reaction enthalpies from bond strengths (isolated molecules, 298.15 K, bond dissociation enthalpies in kJ/mol, ±2 kJ/mol)

CCc1cc(C(=O)OC)no1 + O (water) → COC(=O)c1cc(CCO)on1 + [H][H] (hydrogen); broken C-H in CCc1cc(C(=O)OC)no1 429.0, O-H in O (water) 496.4; formed C-O in COC(=O)c1cc(CCO)on1 399.3, H-H in [H][H] (hydrogen) 435.4; ΔH 925.4 - 834.7 = 90.7 kJ/mol

O=C(C=CCCl)Cc1ccccc1 + F (hydrogen fluoride) → O=C(C=CCF)Cc1ccccc1 + Cl (hydrogen chloride); broken C-Cl in O=C(C=CCCl)Cc1ccccc1 275.1, F-H in F (hydrogen fluoride) 570.3; formed C-F in O=C(C=CCF)Cc1ccccc1 394.0, Cl-H in Cl (hydrogen chloride) 431.1; ΔH 845.4 - 825.1 = 20.3 kJ/mol

C=CCCC + Cl (hydrogen chloride) → C=CC(Cl)CC + [H][H] (hydrogen); broken C-H in C=CCCC 357.9, Cl-H in Cl (hydrogen chloride) 431.1; formed C-Cl in C=CC(Cl)CC 298.4, H-H in [H][H] (hydrogen) 435.4; ΔH 789.0 - 733.8 = 55.2 kJ/mol